Tautomers (computed, gas phase, 298.15 K, machine-learned potential, ±0.5 kcal/mol):

tautomer A: tautomer B, ΔH (A to B) (kcal/mol), ΔG (A to B) (kcal/mol), B at equilibrium (%)
CC(C)C(=O)C=CC(O)c1ccccc1: CC(C)=C(O)C=CC(O)c1ccccc1, 9.4, 8.8, <1
CSCC(=O)C(=O)CS(C)(=O)=O: CSC=C(O)C(=O)CS(C)(=O)=O, 3.6, 3.5, <1
CSCC(=O)C(=O)CS(C)(=O)=O: CSCC(=O)C(O)=CS(C)(=O)=O, 3.3, 3.7, <1
CSCC(=O)C(=O)CS(C)(=O)=O: CSC=C(O)C(O)=CS(C)(=O)=O, 7.0, 7.3, <1
COC(=O)Cc1cccc(C(=O)N=[N+]=[N-])c1: COC(O)=Cc1cccc(C(=O)N=[N+]=[N-])c1, 20.9, 21.1, <1
CC(C)c1nc(C(F)(F)F)co1: CC(C)=C1NC(C(F)(F)F)=CO1, 24.8, 24.0, <1
CP(C)C1C(=O)NC(=O)C1CF: CP(C)C1C(=O)N=C(O)C1CF, 16.6, 16.6, <1
CP(C)C1C(=O)NC(=O)C1CF: CP(C)C1C(O)=NC(=O)C1CF, 17.2, 17.1, <1
CP(C)C1C(=O)NC(=O)C1CF: CP(C)C1C(O)=NC(O)=C1CF, 30.7, 30.1, <1
CP(C)C1C(=O)NC(=O)C1CF: CP(C)c1c(O)[nH]c(O)c1CF, 32.0, 31.2, <1
CC(=O)ON1CCC([N+](=O)[O-])C1: C=C(O)ON1CCC(=[N+]([O-])O)C1, 34.7, 34.8, <1
CC(=O)ON1CCC([N+](=O)[O-])C1: CC(=O)ON1CCC(=[N+]([O-])O)C1, 11.8, 11.1, <1
CC(=O)ON1CCC([N+](=O)[O-])C1: C=C(O)ON1CCC([N+](=O)[O-])C1, 22.5, 22.7, <1